## Tautomers, calculated (gas phase, 298.15 K, ±1.7 kJ/mol)

{"tautomer_a": "OC(O)=C1CCC(S)CC1", "tautomer_b": "O=C(O)C1CCC(S)CC1", "delta_h_a_to_b_kj_per_mol": -107.2, "delta_g_a_to_b_kj_per_mol": -104.7}
{"tautomer_a": "Nc1cc[nH]c(=S)c1", "tautomer_b": "Nc1ccnc(S)c1", "delta_h_a_to_b_kj_per_mol": -1.3, "delta_g_a_to_b_kj_per_mol": -2.9}
{"tautomer_a": "N=C1CC=NC(=S)C1", "tautomer_b": "Nc1ccnc(S)c1", "delta_h_a_to_b_kj_per_mol": -130.6, "delta_g_a_to_b_kj_per_mol": -129.9}
{"tautomer_a": "NC1=CC(=S)N=CC1", "tautomer_b": "Nc1ccnc(S)c1", "delta_h_a_to_b_kj_per_mol": -101.0, "delta_g_a_to_b_kj_per_mol": -99.4}
{"tautomer_a": "S=c1nccc(Cl)[nH]1", "tautomer_b": "Sc1nccc(Cl)n1", "delta_h_a_to_b_kj_per_mol": -42.7, "delta_g_a_to_b_kj_per_mol": -42.7}
{"tautomer_a": "S=c1nc(Cl)cc[nH]1", "tautomer_b": "Sc1nccc(Cl)n1", "delta_h_a_to_b_kj_per_mol": -26.9, "delta_g_a_to_b_kj_per_mol": -27.2}
{"tautomer_a": "C=C(O)c1cc(C(=C)O)cc(C(C)C)c1", "tautomer_b": "CC(=O)c1cc(C(C)=O)cc(C(C)C)c1", "delta_h_a_to_b_kj_per_mol": -104.3, "delta_g_a_to_b_kj_per_mol": -107.4}
{"tautomer_a": "C=C(O)c1cc(C(C)=O)cc(C(C)C)c1", "tautomer_b": "CC(=O)c1cc(C(C)=O)cc(C(C)C)c1", "delta_h_a_to_b_kj_per_mol": -51.6, "delta_g_a_to_b_kj_per_mol": -53.2}
{"tautomer_a": "C=C(O)c1ccc(C(=O)O)c([N+](=O)[O-])c1", "tautomer_b": "CC(=O)c1ccc(C(=O)O)c([N+](=O)[O-])c1", "delta_h_a_to_b_kj_per_mol": -45.9, "delta_g_a_to_b_kj_per_mol": -47.4}
{"tautomer_a": "C=CC(OC(=C)O)C(F)(F)F", "tautomer_b": "C=CC(OC(C)=O)C(F)(F)F", "delta_h_a_to_b_kj_per_mol": -112.4, "delta_g_a_to_b_kj_per_mol": -115.1}